# Acidities (calculated, isolated molecules, 298.15 K, from a machine-learned potential, ±0.5 kcal/mol)

## Cc1ccc(C(C=O)c2ccccc2)cc1

ion formed: atom; deprotonation enthalpy (kcal/mol)
Cc1ccc([C-](C=O)c2ccccc2)cc1: C; 340.7

## CCCN(C)C(=O)CO

CCCN(C)C(=O)C[O-]: O; 368.3
CCCN(C)C(=O)[CH-]O: C; 373.9

## Cn1nnc2c([Si](C)(C)C)c(O)ccc21

Cn1nnc2c([Si](C)(C)C)c([O-])ccc21: O; 340.2

## NCC(O)C[N+](=O)[O-]

NCC(O)[CH-][N+](=O)[O-]: C; 345.5
NCC([O-])C[N+](=O)[O-]: O; 355.6

## CC(=O)Nc1cc(S)n[nH]1

CC(=O)[N-]c1cc(S)n[nH]1: N; 334.7
CC(=O)Nc1cc(S)n[n-]1: N; 340.2
CC(=O)Nc1cc([S-])n[nH]1: S; 342.2
[CH2-]C(=O)Nc1cc(S)n[nH]1: C; 356.4